Calculated positions (Å) and forces (eV/Å, ±0.009), one bond to hydrogen stretched or pressed. Atoms in the order of the SMILES, hydrogens last

| molecule | bond | relaxed length (Å) | length (Å) | force on H, away from its neighbour (eV/Å) | energy above the relaxed shape (eV) |
| --- | --- | --- | --- | --- | --- |
| C#CCBCCc1ccccc1 | C3–H14 | 1.099 | 0.967 | 6.048 | 0.347 |
| C#CCOC(=O)OC[SiH3] | C3–H12 | 1.086 | 1.193 | -2.686 | 0.161 |

C#CCBCCc1ccccc1

atom x y z Fx Fy Fz
C1 -2.220 -3.832 -0.237 -0.009 0.041 0.020
C2 -2.363 -2.749 0.274 -0.026 -0.133 -0.157
C3 -2.524 -1.422 0.852 -2.468 -0.114 -5.107
B4 -1.890 -0.221 0.057 -0.066 0.001 -0.157
C5 -1.006 -0.419 -1.207 0.024 0.004 0.020
C6 -0.115 0.762 -1.608 0.000 0.029 0.008
C7 0.933 1.036 -0.563 -0.003 -0.033 -0.019
C8 2.064 0.222 -0.466 -0.010 0.036 0.025
C9 3.013 0.435 0.526 0.008 -0.020 -0.018
C10 2.845 1.468 1.443 -0.016 0.003 0.004
C11 1.724 2.285 1.357 0.016 0.014 0.023
C12 0.776 2.068 0.362 0.012 0.001 -0.009
H13 -2.105 -4.792 -0.676 0.007 0.024 0.016
H14 -2.111 -1.393 1.726 2.567 0.155 5.474
H15 -3.581 -1.216 1.047 -0.031 0.004 -0.119
H16 -2.149 0.875 0.458 0.019 0.006 0.015
H17 -0.421 -1.341 -1.129 -0.014 0.008 -0.001
H18 -1.734 -0.634 -2.006 -0.006 -0.002 0.002
H19 -0.729 1.654 -1.742 0.002 -0.014 -0.005
H20 0.370 0.559 -2.564 0.004 -0.001 0.000
H21 2.201 -0.582 -1.178 0.000 -0.008 -0.010
H22 3.884 -0.203 0.583 -0.004 0.006 0.001
H23 3.583 1.636 2.214 0.005 0.002 0.001
H24 1.588 3.094 2.062 0.001 -0.012 -0.009
H25 -0.093 2.709 0.297 -0.012 0.007 0.002

C#CCOC(=O)OC[SiH3]

atom x y z Fx Fy Fz
C1 -3.364 0.267 -2.221 -0.012 0.011 0.001
C2 -2.328 -0.345 -2.236 0.103 -0.039 -0.078
C3 -1.072 -1.089 -2.271 0.797 -0.175 -2.257
O4 -0.026 -0.397 -1.577 -0.032 -0.008 -0.123
C5 -0.059 -0.550 -0.249 -0.005 -0.013 -0.006
O6 -0.823 -1.244 0.364 -0.026 -0.026 0.021
O7 0.913 0.199 0.268 0.022 0.024 0.005
C8 1.021 0.117 1.704 0.005 -0.013 -0.001
Si9 2.398 1.285 2.236 0.018 0.006 0.001
H10 -4.279 0.806 -2.202 0.000 -0.001 0.005
H11 -1.208 -2.077 -1.836 0.039 0.010 -0.092
H12 -0.679 -1.190 -3.393 -0.885 0.225 2.526
H13 1.231 -0.913 1.994 -0.002 0.001 -0.003
H14 0.066 0.388 2.156 -0.006 0.000 0.000
H15 2.544 1.154 3.698 -0.004 0.004 -0.002
H16 2.042 2.672 1.892 0.002 -0.003 -0.004
H17 3.659 0.910 1.573 -0.013 -0.001 0.005